Effects of one substituent (calculated, isolated molecules, 298.15 K, ±0.5 kcal/mol)

**Bond dissociation enthalpy**

substituent,molecule,product,bond dissociation enthalpy (kcal/mol)
4-methoxyphenyl,C=CC(OC(=O)Cc1ccc(OC)cc1)SC,C=CC(OC(=O)[CH]c1ccc(OC)cc1)SC + [H],86.0
methylthio,C=CC(OC(=O)CSC)SC,C=CC(OC(=O)[CH]SC)SC + [H],87.9
dimethylphosphino,C=CC(OC(=O)CP(C)C)SC,C=CC(OC(=O)[CH]P(C)C)SC + [H],91.9
cyano,C=CC(OC(=O)CC#N)SC,C=CC(OC(=O)[CH]C#N)SC + [H],92.8
isopropyl,C=CC(OC(=O)CC(C)C)SC,C=CC(OC(=O)[CH]C(C)C)SC + [H],95.3
H,C=CC(OC(C)=O)SC,[CH2]C(=O)OC(C=C)SC + [H],98.0

substituent,molecule,product,bond dissociation enthalpy (kcal/mol)
tert-butyl,CC(C)(C)CC(O)C(=O)O,CC(C)(C)C[C](O)C(=O)O + [H],80.1
H,lactic acid (CC(O)C(=O)O),C[C](O)C(=O)O + [H],81.6
mercapto,O=C(O)C(O)CS,O=C(O)[C](O)CS + [H],82.5
carboxymethyl,O=C(O)CCC(O)C(=O)O,O=C(O)CC[C](O)C(=O)O + [H],83.1
2-furyl,O=C(O)C(O)Cc1ccco1,O=C(O)[C](O)Cc1ccco1 + [H],83.8
acetyl,CC(=O)CC(O)C(=O)O,CC(=O)C[C](O)C(=O)O + [H],85.0

**Loss of hydrogen from the alcohol**

substituent,molecule,product,reaction enthalpy (kcal/mol)
dimethylamino,C=CCC(=O)C(O)N(C)C,C=CCC(=O)C(=O)N(C)C + [H][H],6.6
phenoxy,C=CCC(=O)C(O)Oc1ccccc1,C=CCC(=O)C(=O)Oc1ccccc1 + [H][H],12.3
4-methoxyphenyl,C=CCC(=O)C(O)c1ccc(OC)cc1,C=CCC(=O)C(=O)c1ccc(OC)cc1 + [H][H],17.7
4-chlorophenyl,C=CCC(=O)C(O)c1ccc(Cl)cc1,C=CCC(=O)C(=O)c1ccc(Cl)cc1 + [H][H],19.5
propargyl,C#CCC(O)C(=O)CC=C,C#CCC(=O)C(=O)CC=C + [H][H],21.4
H,C=CCC(=O)CO,C=CCC(=O)C=O + [H][H],23.7
carboxy,C=CCC(=O)C(O)C(=O)O,C=CCC(=O)C(=O)C(=O)O + [H][H],30.1